Reaction thermochemistry, computed (isolated molecules, 298.15 K, ±0.03 eV):

reaction	type	reaction enthalpy (eV)
CN=CC(C)CCCN + water, O → CC(C=O)CCCN + methylamine, CN	reverse of the imine formation with methylamine	0.197
CC(CCCN)C(O)C#N → CC(C=O)CCCN + hydrogen cyanide, C#N	reverse of the addition of hydrogen cyanide to the carbonyl group	0.748
CCC(C)C=O + ethylamine, CCN → CC(C=O)CCCN + methane, C	reverse of the exchange of groups with methane	-0.124
CC(CCCN)C(O)O → CC(C=O)CCCN + water, O	reverse of the hydration of the carbonyl group	0.319